## Computed bonds broken and formed (isolated molecules, 298.15 K, bond dissociation enthalpies in kJ/mol, from a machine-learned potential, ±1.8 kJ/mol)

COC(O)CF + water, O -> COC(O)O + fluoromethane, CF: ΔH 16 kJ/mol
  broken: C-C in COC(O)CF 376, O-H in water, O 496
  formed: C-O in COC(O)O 433, C-H in fluoromethane, CF 423